A relaxed molecule: computed positions (bohr); atoms in the order of the SMILES, hydrogens last

## C=CC/C=C(/C)N

18
C=CC/C=C(/C)N
C 0.235 -4.980 -1.630
C -1.196 -2.944 -2.032
C -0.202 -0.425 -2.886
C -0.839 1.683 -1.083
C 0.235 1.918 1.203
C -0.319 4.072 2.945
N 2.089 0.251 2.074
H 2.256 -4.928 -1.955
H -0.569 -6.746 -0.999
H -3.214 -3.050 -1.691
H 1.847 -0.563 -3.129
H -0.994 0.016 -4.739
H -2.197 3.094 -1.653
H -1.084 3.389 4.736
H 1.410 5.116 3.365
H -1.678 5.362 2.107
H 1.930 -1.525 1.402
H 2.294 0.252 3.965